Bond dissociation enthalpies (calculated, isolated molecules, 298.15 K, machine-learned potential, ±0.5 kcal/mol):

**OB(O)c1cn[nH]c1**

bond: radicals formed; bond dissociation enthalpy (kcal/mol)
- N-H: OB(O)C1=C[N]N=C1 + [H]; 109.3
- O-H: [O]B(O)c1cn[nH]c1 + [H]; 113.4
- C-H: OB(O)c1[c]n[nH]c1 + [H]; 117.4
- C-H: OB(O)c1[c][nH]nc1 + [H]; 119.5
- C-B: O[B]O + [c]1cn[nH]c1; 126.3
- B-O: [OH] + O[B]c1cn[nH]c1; 145.9

**OB(O)c1cn[nH]n1**

- N-H: OB(O)C1=N[N]N=C1 + [H]; 112.5
- O-H: [O]B(O)c1cn[nH]n1 + [H]; 113.4
- C-H: OB(O)c1[c]n[nH]n1 + [H]; 119.8
- C-B: O[B]O + [c]1cn[nH]n1; 123.2
- B-O: [OH] + O[B]c1cn[nH]n1; 146.6

**OB(O)c1cnc2[nH]ccc2c1**

- N-H: OB(O)c1cnc2c(c1)C=C[N]2 + [H]; 97.4
- C-H: OB(O)c1[c]nc2[nH]ccc2c1 + [H]; 108.6
- C-H: OB(O)c1[c]c2cc[nH]c2nc1 + [H]; 112.3
- O-H: [O]B(O)c1cnc2[nH]ccc2c1 + [H]; 113.3
- C-B: O[B]O + [c]1cnc2[nH]ccc2c1; 117.7
- C-H: OB(O)c1cnc2[nH][c]cc2c1 + [H]; 119.1
- C-H: OB(O)c1cnc2[nH]c[c]c2c1 + [H]; 119.3
- B-O: [OH] + O[B]c1cnc2[nH]ccc2c1; 146.1